# Calculated conformers of C=C[C@@H](OC/C=C\C1CC1)C(C)C (gas phase, atoms numbered as in the SMILES, hydrogens last, ±0.1 kcal/mol)

| conformer | shape | relative energy (kcal/mol) |
| --- | --- | --- |
| 1 | C1-C2-C3-O4 129°; C2-C3-O4-C5 -72°; C3-O4-C5-C6 -74°; O4-C5-C6-C7 114°; C6-C7-C8-C9 147° | 0.00 |
| 2 | C1-C2-C3-O4 123°; C2-C3-O4-C5 -76°; C3-O4-C5-C6 -76°; O4-C5-C6-C7 124°; C6-C7-C8-C9 143° | 2.43 |
| 3 | C1-C2-C3-O4 127°; C2-C3-O4-C5 -72°; C3-O4-C5-C6 179°; O4-C5-C6-C7 -138°; C6-C7-C8-C9 -149° | 3.70 |
| 4 | C1-C2-C3-O4 125°; C2-C3-O4-C5 -73°; C3-O4-C5-C6 175°; O4-C5-C6-C7 125°; C6-C7-C8-C9 78° | 3.74 |
| 5 | C1-C2-C3-O4 -14°; C2-C3-O4-C5 -79°; C3-O4-C5-C6 175°; O4-C5-C6-C7 -135°; C6-C7-C8-C9 -147° | 3.84 |